## Geometry and vibrations of C#C[C@H]1CC[C@@H](CO)CC1, C9H14O, calculated (isolated molecules, Å, at the energy minimum)

24
C#C[C@H]1CC[C@@H](CO)CC1 C9H14O
C 0.75 3.59 1.57
C 0.66 2.39 1.40
C 0.54 0.96 1.16
C -0.94 0.55 1.04
C -1.07 -0.95 0.78
C -0.29 -1.40 -0.45
C -0.96 -0.92 -1.73
O -0.31 -1.39 -2.91
C 1.17 -0.96 -0.36
C 1.31 0.54 -0.10
H 0.83 4.63 1.72
H 0.97 0.43 2.01
H -1.40 1.13 0.24
H -1.46 0.82 1.96
H -2.12 -1.21 0.68
H -0.69 -1.49 1.65
H -0.31 -2.50 -0.48
H -2.01 -1.22 -1.73
H -0.93 0.16 -1.81
H -0.36 -2.35 -2.90
H 1.70 -1.23 -1.27
H 1.65 -1.50 0.46
H 2.36 0.81 0.01
H 0.93 1.11 -0.95

Frequencies (harmonic, cm-1): 61, 103, 143, 180, 210, 270, 276, 299, 366, 417, 429, 498, 506, 519, 629, 644, 645, 796, 802, 824, 915, 950, 953, 972, 980, 1060, 1071, 1084, 1095, 1110, 1128, 1177, 1198, 1216, 1275, 1298, 1318, 1329, 1339, 1364, 1376, 1386, 1388, 1399, 1412, 1431, 1485, 1494, 1496, 1508, 1523, 2169, 2998, 3009, 3010, 3025, 3030, 3042, 3046, 3070, 3091, 3092, 3095, 3111, 3464, 3839
Zero-point energy: 133.6 kcal/mol
Entropy at 298.15 K (vibrations below 60 cm^-1 counted as 60): 410.1 J/(mol K)
Rotational constants (GHz): 2.557, 0.762, 0.711